Geometry and vibrations (calculated, gas phase, Å, at the energy minimum):

**COC(CB(O)O)(OC)S(C)(=O)=O, C5H13BO6S**

26
C5H13BO6S
H -2.470 2.674 -2.193
S 1.689 -0.450 -0.574
H -0.041 1.231 2.643
H 1.637 0.802 2.212
C 1.945 -2.172 -0.302
H 0.508 1.947 0.181
O 2.664 0.296 0.169
C -2.122 -1.066 0.041
B -1.016 1.685 -1.399
O 0.177 -0.535 1.554
C 0.665 0.414 2.504
O 1.593 -0.231 -1.998
H -1.086 1.562 0.781
H -2.174 -1.259 1.111
C 0.049 -0.143 0.216
H 1.200 -2.725 -0.863
H 0.250 0.799 -2.585
H 2.949 -2.370 -0.670
H -2.616 -1.863 -0.504
O -0.541 1.358 -2.617
H 1.872 -2.367 0.763
O -0.767 -1.076 -0.405
O -2.152 2.440 -1.317
H -2.607 -0.117 -0.189
H 0.755 -0.139 3.434
C -0.362 1.307 0.006

Harmonic vibrations (cm^-1): 42, 64, 93, 111, 114, 140, 166, 171, 182, 197, 226, 246, 253, 295, 312, 339, 355, 387, 452, 476, 496, 525, 563, 585, 642, 687, 774, 785, 824, 838, 947, 976, 991, 1005, 1049, 1092, 1120, 1138, 1164, 1178, 1186, 1187, 1220, 1258, 1265, 1273, 1343, 1348, 1396, 1449, 1454, 1462, 1469, 1478, 1485, 1508, 1510, 1523, 1526, 3040, 3043, 3054, 3072, 3097, 3121, 3137, 3161, 3166, 3178, 3199, 3656, 3846
Zero-point energy: 5.586 eV
Entropy at 298.15 K (vibrations below 60 cm^-1 counted as 60): 512.1 J/(mol K)
Rotational constants (GHz): 0.935, 0.616, 0.523

**O=C(O)c1cccc2cc[nH]c12, C9H7NO2**

19
C9H7NO2
O 2.678 0.776 0.867
N 0.168 0.092 1.844
C -1.971 -0.527 1.573
C 0.862 0.235 -0.558
H 1.050 0.352 2.250
C -0.944 -0.319 -2.085
H -1.053 -0.216 3.565
C -1.370 -0.385 0.280
H -2.985 -0.812 1.792
C -0.028 0.004 0.499
H -1.286 -0.440 -3.103
H 1.049 0.238 -2.684
C -1.005 -0.228 2.491
O 3.004 0.835 -1.345
C 2.240 0.633 -0.256
H 3.874 1.089 -1.012
C -1.821 -0.547 -1.034
H -2.841 -0.846 -1.230
C 0.381 0.067 -1.853

Harmonic vibrations (cm^-1): 78, 134, 189, 215, 261, 350, 398, 455, 488, 558, 570, 603, 610, 636, 651, 696, 736, 763, 774, 832, 859, 877, 912, 934, 980, 984, 1076, 1086, 1112, 1155, 1204, 1240, 1245, 1310, 1361, 1368, 1417, 1452, 1483, 1525, 1555, 1637, 1661, 1763, 3186, 3203, 3219, 3254, 3273, 3652, 3780
Zero-point energy: 3.953 eV
Entropy at 298.15 K (vibrations below 60 cm^-1 counted as 60): 389.1 J/(mol K)
Rotational constants (GHz): 1.591, 0.912, 0.579

**O=C(CCF)C(=O)COC(F)(F)F, C6H6F4O3**

19
C6H6F4O3
H 1.987 2.633 -2.815
F 0.439 -2.204 2.431
H 1.089 2.287 -0.470
F -0.017 2.724 -2.760
F -1.061 -2.172 3.983
H 1.113 1.164 -3.318
H -2.168 -0.518 0.342
O -0.419 -0.206 -1.770
C 1.203 1.473 -1.184
C -1.247 -0.904 0.773
F -1.367 -3.329 2.192
C -0.139 0.108 0.556
H 2.181 1.028 -0.980
O -1.483 -1.110 2.156
O 0.470 0.644 1.444
C 0.162 0.420 -0.913
H -1.013 -1.833 0.253
C -0.873 -2.184 2.681
C 1.143 1.981 -2.601

Harmonic vibrations (cm^-1): 25, 32, 47, 51, 78, 106, 150, 238, 257, 279, 285, 337, 431, 447, 480, 519, 585, 607, 626, 676, 706, 817, 850, 879, 929, 986, 1016, 1075, 1114, 1139, 1194, 1221, 1234, 1242, 1292, 1320, 1336, 1401, 1420, 1436, 1443, 1475, 1516, 1768, 1795, 3051, 3079, 3083, 3113, 3135, 3138
Zero-point energy: 3.438 eV
Entropy at 298.15 K (vibrations below 60 cm^-1 counted as 60): 482.7 J/(mol K)
Rotational constants (GHz): 2.352, 0.304, 0.293

**C/N=C(\Cc1cccs1)[S@](C)=O, C8H11NOS2**

23
C8H11NOS2
H -3.655 1.731 -0.505
C 1.099 -1.047 0.279
H -0.634 -2.930 0.069
C -2.649 1.438 -0.752
H -1.052 -2.536 1.743
S 2.440 0.132 0.677
H 0.599 1.580 1.147
H 2.066 1.973 2.095
H 0.139 -3.787 1.421
H -1.784 3.232 -1.576
H 0.460 1.866 -1.907
C 0.519 -0.886 -1.104
H 1.060 0.567 2.563
C -0.458 1.458 -1.509
H 1.316 -0.543 -1.763
S -2.127 -0.168 -0.466
C -0.560 0.157 -1.104
O 2.726 0.908 -0.557
N 0.824 -1.846 1.216
C 1.419 1.175 1.736
H 0.151 -1.843 -1.470
C -1.660 2.194 -1.312
C -0.237 -2.825 1.080

Harmonic vibrations (cm^-1): 27, 53, 70, 81, 116, 166, 183, 207, 224, 275, 292, 336, 365, 396, 454, 492, 517, 575, 637, 676, 695, 710, 743, 764, 857, 869, 893, 922, 953, 978, 1004, 1059, 1079, 1099, 1108, 1126, 1149, 1180, 1240, 1290, 1321, 1324, 1397, 1436, 1458, 1465, 1471, 1478, 1493, 1510, 1577, 1723, 3029, 3046, 3069, 3106, 3123, 3126, 3156, 3164, 3215, 3227, 3256
Zero-point energy: 4.837 eV
Entropy at 298.15 K (vibrations below 60 cm^-1 counted as 60): 478.6 J/(mol K)
Rotational constants (GHz): 1.032, 0.599, 0.454

**CC(C)CC(C)C, C7H16**

23
C7H16
H 1.785 0.672 -1.193
H -0.081 2.245 -0.105
H -1.871 -1.551 -1.767
H 0.132 -1.523 0.493
H 0.480 0.846 3.305
H 1.347 0.562 1.003
H -1.031 0.063 2.841
H 1.411 -0.098 -2.732
H -1.388 -0.649 0.474
C -0.326 1.887 0.895
H 1.862 -1.084 -1.341
C -0.817 -1.456 -2.027
C 0.268 0.511 1.171
H -1.415 1.854 0.981
C 1.309 -0.194 -1.651
C -0.320 -0.555 0.247
H 0.043 2.621 1.611
H 0.474 -0.858 2.844
C 0.038 0.118 2.625
H -0.668 0.608 -1.518
H -0.746 -1.294 -3.103
C -0.156 -0.321 -1.254
H -0.329 -2.406 -1.799

Harmonic vibrations (cm^-1): 64, 114, 176, 233, 234, 248, 264, 309, 343, 392, 417, 456, 472, 822, 831, 882, 930, 934, 947, 976, 977, 1012, 1057, 1110, 1193, 1201, 1205, 1208, 1284, 1311, 1359, 1369, 1382, 1402, 1404, 1408, 1420, 1423, 1481, 1492, 1496, 1500, 1503, 1510, 1512, 1515, 1520, 2995, 3019, 3024, 3024, 3026, 3028, 3030, 3046, 3095, 3095, 3101, 3101, 3107, 3108, 3112, 3112
Zero-point energy: 5.909 eV
Entropy at 298.15 K (vibrations below 60 cm^-1 counted as 60): 381.8 J/(mol K)
Rotational constants (GHz): 4.162, 1.407, 1.306

**C/C(N)=C/B(O)O, C3H8BNO2**

15
C3H8BNO2
B -0.608 1.348 0.986
N 0.740 0.208 -1.452
H 0.872 -0.214 -2.351
H -1.364 1.081 2.766
C 0.309 -0.591 -0.428
H 0.463 1.176 -1.439
C -0.261 -0.118 0.711
H 1.642 -2.219 -0.799
C 0.576 -2.049 -0.648
H 0.242 -2.637 0.201
H 0.056 -2.401 -1.541
O -1.200 1.789 2.145
O -0.344 2.318 0.044
H -0.491 -0.871 1.455
H -0.631 3.180 0.350

Harmonic vibrations (cm^-1): 84, 118, 160, 192, 341, 353, 354, 456, 488, 532, 553, 575, 607, 692, 788, 840, 919, 1012, 1024, 1044, 1065, 1141, 1229, 1346, 1388, 1413, 1466, 1490, 1503, 1642, 1685, 3038, 3101, 3152, 3158, 3577, 3714, 3858, 3903
Zero-point energy: 3.348 eV
Entropy at 298.15 K (vibrations below 60 cm^-1 counted as 60): 366.8 J/(mol K)
Rotational constants (GHz): 5.354, 1.578, 1.229